## Conformers, computed (gas phase, atoms numbered as in the SMILES, hydrogens last, ±0.4 kJ/mol)

### CCc1ncccc1-c1ccco1

| conformer | shape | energy above the lowest (kJ/mol) |
| --- | --- | --- |
| 1 | C1-C2-C3-N4 84°; C7-C8-C9-C10 -154° | 0.0 |
| 2 | C1-C2-C3-N4 12°; C7-C8-C9-C10 160° | 1.5 |
| 3 | C1-C2-C3-N4 81°; C7-C8-C9-C10 41° | 2.0 |
| 4 | C1-C2-C3-N4 109°; C7-C8-C9-C10 -38° | 3.2 |

### CCc1ncccc1CC(C)=O

| conformer | shape | energy above the lowest (kJ/mol) |
| --- | --- | --- |
| 1 | C1-C2-C3-N4 87°; C7-C8-C9-C10 102°; C8-C9-C10-C11 -53° | 0.0 |
| 2 | C1-C2-C3-N4 66°; C7-C8-C9-C10 -109°; C8-C9-C10-C11 -171° | 1.5 |
| 3 | C1-C2-C3-N4 87°; C7-C8-C9-C10 100°; C8-C9-C10-C11 -179° | 2.4 |
| 4 | C1-C2-C3-N4 -92°; C7-C8-C9-C10 49°; C8-C9-C10-C11 75° | 2.4 |
| 5 | C1-C2-C3-N4 -4°; C7-C8-C9-C10 101°; C8-C9-C10-C11 179° | 3.2 |

### CCc1ncccc1CCO

| conformer | shape | energy above the lowest (kJ/mol) |
| --- | --- | --- |
| 1 | C1-C2-C3-N4 88°; C7-C8-C9-C10 91°; C8-C9-C10-O11 -62°; C9-C10-O11-H24 64° | 0.0 |
| 2 | C1-C2-C3-N4 87°; C7-C8-C9-C10 91°; C8-C9-C10-O11 179°; C9-C10-O11-H24 179° | 3.3 |
| 3 | C1-C2-C3-N4 93°; C7-C8-C9-C10 -62°; C8-C9-C10-O11 -62°; C9-C10-O11-H24 62° | 3.9 |
| 4 | C1-C2-C3-N4 88°; C7-C8-C9-C10 90°; C8-C9-C10-O11 -178°; C9-C10-O11-H24 -65° | 4.2 |
| 5 | C1-C2-C3-N4 -7°; C7-C8-C9-C10 89°; C8-C9-C10-O11 177°; C9-C10-O11-H24 64° | 6.8 |